# Calculated enthalpies of homolysis (gas phase, 298.15 K, some bonds left out, ±0.5 kcal/mol)

## CC(=O)NCC(N)COC(C)=O

bond	radicals formed	enthalpy of homolysis (kcal/mol)
C-C	[CH3] + CC(=O)OCC(N)CN[C]=O	88.5
C-N	C[C]=O + CC(=O)OCC(N)C[NH]	97.9
C-N	CC([NH])=O + [CH2]C(N)COC(C)=O	98.6
C-C	[CH2]NC(C)=O + CC(=O)OC[CH]N	76.5
C-N	CC(=O)NC[CH]COC(C)=O + [NH2]	87.5
C-C	CC(=O)NC[CH]N + [CH2]OC(C)=O	83.2
C-O	[CH2]C(N)CNC(C)=O + CC([O])=O	90.4
C-O	CC(=O)NCC(N)C[O] + C[C]=O	100.0
C-C	CC(=O)NCC(N)CO[C]=O + [CH3]	95.1
C-H	[CH2]C(=O)NCC(N)COC(C)=O + [H]	98.4
N-H	CC(=O)[N]CC(N)COC(C)=O + [H]	109.1
C-H	CC(=O)N[CH]C(N)COC(C)=O + [H]	93.6
C-H	CC(=O)NC[C](N)COC(C)=O + [H]	88.6
N-H	CC(=O)NCC([NH])COC(C)=O + [H]	101.7
C-H	CC(=O)NCC(N)[CH]OC(C)=O + [H]	99.6
C-H	[CH2]C(=O)OCC(N)CNC(C)=O + [H]	99.7

## CC(=O)NCC(N)CS

bond	radicals formed	enthalpy of homolysis (kcal/mol)
C-C	[CH3] + NC(CS)CN[C]=O	89.1
C-N	C[C]=O + [NH]CC(N)CS	97.6
C-N	CC([NH])=O + [CH2]C(N)CS	98.2
C-C	[CH2]NC(C)=O + N[CH]CS	77.6
C-N	CC(=O)NC[CH]CS + [NH2]	86.6
C-C	CC(=O)NC[CH]N + [CH2]S	77.5
C-S	[CH2]C(N)CNC(C)=O + [SH]	76.5
C-H	[CH2]C(=O)NCC(N)CS + [H]	98.5
N-H	CC(=O)[N]CC(N)CS + [H]	107.4
C-H	CC(=O)N[CH]C(N)CS + [H]	95.1
N-H	CC(=O)NCC([NH])CS + [H]	101.6
C-H	CC(=O)NCC(N)[CH]S + [H]	95.3
S-H	CC(=O)NCC(N)C[S] + [H]	87.8

## CC(=O)NCC(N)CS(C)(=O)=O

bond	radicals formed	enthalpy of homolysis (kcal/mol)
C-C	[CH3] + CS(=O)(=O)CC(N)CN[C]=O	88.7
C-N	C[C]=O + CS(=O)(=O)CC(N)C[NH]	98.6
C-N	CC([NH])=O + [CH2]C(N)CS(C)(=O)=O	99.7
C-C	[CH2]NC(C)=O + CS(=O)(=O)C[CH]N	75.8
C-N	CC(=O)NC[CH]CS(C)(=O)=O + [NH2]	85.7
C-C	CC(=O)NC[CH]N + [CH2]S(C)(=O)=O	87.1
C-S	[CH2]C(N)CNC(C)=O + C[S](=O)=O	74.2
C-S	CC(=O)NCC(N)C[S](=O)=O + [CH3]	72.6
C-H	[CH2]C(=O)NCC(N)CS(C)(=O)=O + [H]	98.4
N-H	CC(=O)[N]CC(N)CS(C)(=O)=O + [H]	109.3
C-H	CC(=O)N[CH]C(N)CS(C)(=O)=O + [H]	94.1
C-H	CC(=O)NC[C](N)CS(C)(=O)=O + [H]	85.7
N-H	CC(=O)NCC([NH])CS(C)(=O)=O + [H]	101.9
C-H	CC(=O)NCC(N)[CH]S(C)(=O)=O + [H]	100.8
C-H	[CH2]S(=O)(=O)CC(N)CNC(C)=O + [H]	104.7

## CC(=O)NCC(N)C[N+](=O)[O-]

bond	radicals formed	enthalpy of homolysis (kcal/mol)
C-C	[CH3] + NC(CN[C]=O)C[N+](=O)[O-]	89.2
C-N	C[C]=O + [NH]CC(N)C[N+](=O)[O-]	97.0
C-N	CC([NH])=O + [CH2]C(N)C[N+](=O)[O-]	99.0
C-C	[CH2]NC(C)=O + N[CH]C[N+](=O)[O-]	75.9
C-N	CC(=O)NC[CH]C[N+](=O)[O-] + [NH2]	87.6
C-C	CC(=O)NC[CH]N + [CH2][N+](=O)[O-]	83.7
C-H	[CH2]C(=O)NCC(N)C[N+](=O)[O-] + [H]	98.5
N-H	CC(=O)[N]CC(N)C[N+](=O)[O-] + [H]	108.2
C-H	CC(=O)N[CH]C(N)C[N+](=O)[O-] + [H]	93.1
C-H	CC(=O)NC[C](N)C[N+](=O)[O-] + [H]	90.8
N-H	CC(=O)NCC([NH])C[N+](=O)[O-] + [H]	101.8
C-H	CC(=O)NCC(N)[CH][N+](=O)[O-] + [H]	98.2
C-N	[CH2]C(N)CNC(C)=O + O=[N+][O-]	62.6

## CC(=O)OCC(N)CBr

bond	radicals formed	enthalpy of homolysis (kcal/mol)
C-C	[CH3] + NC(CBr)CO[C]=O	94.5
C-O	C[C]=O + NC(C[O])CBr	99.3
C-O	CC([O])=O + [CH2]C(N)CBr	89.3
C-C	[CH2]OC(C)=O + N[CH]CBr	77.0
C-N	CC(=O)OC[CH]CBr + [NH2]	85.0
C-C	CC(=O)OC[CH]N + [CH2]Br	80.7
C-Br	[CH2]C(N)COC(C)=O + [Br]	71.7
C-H	[CH2]C(=O)OCC(N)CBr + [H]	98.5
C-H	CC(=O)O[CH]C(N)CBr + [H]	98.9
C-H	CC(=O)OC[C](N)CBr + [H]	85.8
N-H	CC(=O)OCC([NH])CBr + [H]	101.9
C-H	CC(=O)OCC(N)[CH]Br + [H]	99.7

## CC(=O)OCC(N)CC#N

bond	radicals formed	enthalpy of homolysis (kcal/mol)
C-C	[CH3] + N#CCC(N)CO[C]=O	95.0
C-O	C[C]=O + N#CCC(N)C[O]	99.5
C-O	CC([O])=O + [CH2]C(N)CC#N	89.3
C-C	[CH2]OC(C)=O + N#CC[CH]N	82.9
C-N	CC(=O)OC[CH]CC#N + [NH2]	88.7
C-C	CC(=O)OC[CH]N + [CH2]C#N	74.2
C-C	[CH2]C(N)COC(C)=O + [C]#N	121.6
C-H	[CH2]C(=O)OCC(N)CC#N + [H]	98.5
C-H	CC(=O)O[CH]C(N)CC#N + [H]	99.1
C-H	CC(=O)OC[C](N)CC#N + [H]	90.2
N-H	CC(=O)OCC([NH])CC#N + [H]	101.5
C-H	CC(=O)OCC(N)[CH]C#N + [H]	94.1

## CC(=O)OCC(N)CC(F)(F)F

bond	radicals formed	enthalpy of homolysis (kcal/mol)
C-C	[CH3] + NC(CO[C]=O)CC(F)(F)F	94.8
C-O	C[C]=O + NC(C[O])CC(F)(F)F	99.7
C-O	CC([O])=O + [CH2]C(N)CC(F)(F)F	89.9
C-C	[CH2]OC(C)=O + N[CH]CC(F)(F)F	82.0
C-N	CC(=O)OC[CH]CC(F)(F)F + [NH2]	87.5
C-C	CC(=O)OC[CH]N + [CH2]C(F)(F)F	83.0
C-C	[CH2]C(N)COC(C)=O + F[C](F)F	101.2
C-F	CC(=O)OCC(N)C[C](F)F + [F]	127.5
C-H	[CH2]C(=O)OCC(N)CC(F)(F)F + [H]	98.5
C-H	CC(=O)O[CH]C(N)CC(F)(F)F + [H]	99.9
C-H	CC(=O)OC[C](N)CC(F)(F)F + [H]	88.8
N-H	CC(=O)OCC([NH])CC(F)(F)F + [H]	102.2
C-H	CC(=O)OCC(N)[CH]C(F)(F)F + [H]	103.0

## CC(=O)OCC(N)CC1CC1

bond	radicals formed	enthalpy of homolysis (kcal/mol)
C-C	[CH3] + NC(CO[C]=O)CC1CC1	94.0
C-O	C[C]=O + NC(C[O])CC1CC1	99.4
C-O	CC([O])=O + [CH2]C(N)CC1CC1	90.1
C-C	[CH2]OC(C)=O + N[CH]CC1CC1	82.9
C-N	CC(=O)OC[CH]CC1CC1 + [NH2]	87.4
C-C	CC(=O)OC[CH]N + [CH2]C1CC1	77.6
C-C	[CH2]C(N)COC(C)=O + [CH]1CC1	99.0
C-H	[CH2]C(=O)OCC(N)CC1CC1 + [H]	98.7
C-H	CC(=O)O[CH]C(N)CC1CC1 + [H]	98.8
C-H	CC(=O)OC[C](N)CC1CC1 + [H]	88.9
N-H	CC(=O)OCC([NH])CC1CC1 + [H]	100.8
C-H	CC(=O)OCC(N)[CH]C1CC1 + [H]	98.0
C-H	CC(=O)OCC(N)C[C]1CC1 + [H]	105.8
C-H	CC(=O)OCC(N)CC1[CH]C1 + [H]	108.7